Relaxed molecules: computed positions (Å); atoms in no particular order

{"atoms": ["C", "H", "H", "C", "C", "C", "H", "H", "C", "H", "H", "C", "H", "H", "H", "C", "O", "H", "H", "C", "Si", "O", "H", "H", "H", "H", "H"],
 "positions": [[-1.953, 2.221, 1.094], [3.195, 0.07, -1.395], [-1.163, 1.625, 2.98], [2.135, 0.282, -1.544], [-2.083, 1.5, 2.407], [1.384, -1.039, 1.137], [1.938, 1.281, -1.153], [-1.149, -1.159, -1.941], [1.437, -2.691, -1.424], [1.248, -2.706, -2.499], [1.353, -0.05, 1.591], [-1.51, 0.523, -0.643], [2.37, -1.463, 1.339], [2.478, -2.976, -1.266], [0.639, -1.659, 1.636], [-0.917, 1.675, 0.127], [-2.651, 3.162, 0.79], [-2.373, 0.793, -1.244], [-2.203, 0.433, 2.224], [-0.739, -0.658, -1.064], [1.08, -1.007, -0.702], [-1.673, -0.705, 0.057], [-0.644, 2.469, -0.568], [1.951, 0.302, -2.62], [-0.034, 1.339, 0.669], [0.807, -3.454, -0.965], [-2.924, 1.895, 2.97]]}

Bonds of each atom but hydrogen, with their lengths:
C1: C5 1.504, C16 1.519, O17 1.210
C4: H2 1.091, H7 1.091, Si21 1.866, H24 1.092
C5: C1 1.504, H3 1.091, H19 1.089, H27 1.086
C6: H11 1.089, H13 1.092, H15 1.090, Si21 1.864
C9: H10 1.092, H14 1.091, Si21 1.867, H26 1.091
C12: C16 1.507, H18 1.086, C20 1.472, O22 1.423
C16: C1 1.519, C12 1.507, H23 1.090, H25 1.089
O17: C1 1.210
C20: H8 1.090, C12 1.472, Si21 1.887, O22 1.460
Si21: C4 1.866, C6 1.864, C9 1.867, C20 1.887
O22: C12 1.423, C20 1.460

Double bond: C1=O17

SMILES: CC(=O)C[C@@H]1O[C@@H]1[Si](C)(C)C

Atoms in the order of the SMILES: C5, C1, O17, C16, C12, O22, C20, Si21, C6, C4, C9

{"atoms": ["C", "C", "H", "H", "C", "C", "C", "H", "H", "H", "H", "O", "H", "C", "H", "S", "H", "H", "C", "C", "N", "H"],
 "positions": [[3.185, -0.067, 0.56], [2.144, 0.679, 0.026], [2.333, -3.097, -0.205], [-2.871, 0.957, 2.096], [1.106, 0.026, -0.634], [2.262, -2.018, -0.148], [-0.063, 0.781, -1.199], [4.003, 0.426, 1.071], [-3.803, -0.524, 1.751], [-0.722, 1.639, 0.698], [-0.527, 0.202, -1.998], [-2.349, -1.188, -0.697], [2.15, 1.758, 0.117], [-1.131, 1.088, -0.151], [-1.954, 1.649, -0.595], [-1.82, -0.462, 0.487], [-3.825, 0.82, 0.577], [0.394, -1.923, -1.21], [-3.226, 0.287, 1.313], [1.178, -1.362, -0.717], [3.261, -1.398, 0.484], [0.277, 1.726, -1.627]]}

Bonds of each atom but hydrogen, with their lengths:
C1: C2 1.388, H8 1.083, N21 1.335
C2: C1 1.388, C5 1.393, H13 1.083
C5: C2 1.393, C7 1.502, C20 1.392
C6: H3 1.083, C20 1.389, N21 1.335
C7: C5 1.502, H11 1.090, C14 1.527, H22 1.092
O12: S16 1.486
C14: C7 1.527, H10 1.092, H15 1.090, S16 1.812
S16: O12 1.486, C14 1.812, C19 1.794
C19: H4 1.090, H9 1.087, S16 1.794, H17 1.088
C20: C5 1.392, C6 1.389, H18 1.083
N21: C1 1.335, C6 1.335

Double bond: O12=S16
Aromatic bonds: C1:C2, C1:N21, C2:C5, C5:C20, C6:C20, C6:N21

SMILES: C[S@@](=O)CCc1ccncc1

Atoms in the order of the SMILES: C19, S16, O12, C14, C7, C5, C20, C6, N21, C1, C2

{"atoms": ["N", "C", "C", "C", "H", "C", "S", "H", "H", "H", "H", "Br", "H", "C", "H", "H", "H", "H", "C"],
 "positions": [[1.412, 1.637, -1.293], [-1.247, -1.057, -1.006], [-2.358, -0.465, -0.565], [0.107, 1.1, -0.934], [-0.639, 1.54, -1.599], [0.572, -0.877, 1.521], [1.29, -1.246, -0.033], [2.119, 1.254, -0.676], [2.406, -0.418, 2.508], [0.509, -0.621, -2.126], [-2.382, 0.576, -0.277], [0.619, -0.317, 4.285], [-0.199, 1.323, 0.096], [0.092, -0.405, -1.139], [1.424, 2.64, -1.173], [-1.274, -2.107, -1.273], [-0.501, -0.989, 1.615], [-3.283, -1.019, -0.492], [1.336, -0.548, 2.56]]}

Bonds of each atom but hydrogen, with their lengths:
N1: C4 1.456, H8 1.014, H15 1.010
C2: C3 1.334, C14 1.495, H16 1.084
C3: C2 1.334, H11 1.080, H18 1.081
C4: N1 1.456, H5 1.092, H13 1.097, C14 1.519
C6: S7 1.751, H17 1.083, C19 1.331
S7: C6 1.751, C14 1.835
Br12: C19 1.882
C14: C2 1.495, C4 1.519, S7 1.835, H10 1.093
C19: C6 1.331, H9 1.079, Br12 1.882

Double bonds: C2=C3, C6=C19

SMILES: C=C[C@@H](CN)S/C=C/Br

Atoms in the order of the SMILES: C3, C2, C14, C4, N1, S7, C6, C19, Br12